Computed enthalpies of isomers (gas phase, 298.15 K)

C12H13N3O3S (±3 kJ/mol):

isomer: ΔH relative to the lowest isomer listed (kJ/mol)
CS(=O)(=O)c1ccc2cccc(/C(=N/O)NN)c2c1: 298.2
OCCc1nsc(/C(=N/O)[C@@H](O)c2ccccc2)n1: 220.0
CCOc1cnnc(NS(=O)(=O)c2ccccc2)c1: 215.6
CO[C@@H]1Cc2[nH]c(CO)c(Oc3ccncn3)c2S1: 205.9
Cc1ncc2c(CS(C)(=O)=O)c(C(N)=O)ccc2n1: 0.0

C11H19N3O3S3 (±4 kJ/mol):

CS(=O)(=O)[C@@H]1C[C@@H](SCc2cnc(NO)s2)CCCN1: 27.6
NS(=O)(=O)[C@@H](Cc1conn1)CC1SCCCCCS1: 8.4
O=C[C@@H]1[C@@H]2CCCSCS[C@@H]2N[C@H]1S(=O)(=O)N[C@@H]1CN1: 0.0

C3H7BF2O2S (±1.7 kJ/mol):

CS(=O)(=O)CBC(F)F: 414.0
OB(O)CSCC(F)F: 0.0

C14H18 (±3 kJ/mol):

c1ccc([C@@H]2CC[C@H]2C2CCC2)cc1: 161.6
Cc1ccc([C@@H]2CC[C@H]2C2CC2)cc1: 160.7
CC(C)/C(=C/c1ccccc1)C1CC1: 144.1
C=CC[C@@H]1CC[C@H]1Cc1ccccc1: 142.5
CC(C)C1=C[C@@H](Cc2ccccc2)C1: 140.8
Cc1ccc([C@@H]2C=C(C(C)C)C2)cc1: 131.9
CC(C)(C)C1=C[C@@H](c2ccccc2)C1: 130.9
C=C(C)[C@@H]1CC[C@H]1Cc1ccccc1: 129.3
CC(C)(C)[C@@H]1C=C(c2ccccc2)C1: 121.1
C=C[C@@H]1CC[C@H](Cc2ccccc2)C1: 70.4
C=C(C)[C@@H]1CC[C@H](c2ccccc2)C1: 62.1
c1ccc([C@@H]2C[C@H]3CCC[C@@H]2C3)cc1: 0.0

C9H10N2O3 (±3 kJ/mol):

COc1ccc(CC(=N)[N+](=O)[O-])cc1: 400.6
CC(=O)c1cccc(NC[N+](=O)[O-])c1: 323.6
CC(=O)CN(C(=O)O)c1ccncc1: 31.2
CC(=O)Nc1ncccc1OC(C)=O: 10.6
CC(=O)Nc1cccnc1OC(C)=O: 2.7
COC(=O)c1cccc(NC(C)=O)n1: 0.0

C7H5NS (±1.7 kJ/mol):

C#Cc1ccc(S)cn1: 96.5
C#Cc1cncc(S)c1: 94.1
C#Cc1ccncc1S: 89.9
C#Cc1cccc(S)n1: 84.4
C#Cc1cnccc1S: 82.6
C#Cc1ccnc(S)c1: 81.9
C#Cc1ccc(S)nc1: 80.2
C=Cc1ccc(C#N)s1: 0.0

C15H14S2 (±1.1 kJ/mol):

C=C[C@@H](S/C=C\c1ccccc1)c1cccs1: 3.1
C=C[C@@H](S/C=C/c1ccccc1)c1cccs1: 0.0

C9H12O (±0.8 kJ/mol):

C=C(/C=C\[C@@H]1CO1)C1CC1: 16.4
C=C(/C=C/[C@@H]1CO1)C1CC1: 0.0